Distorted molecules: computed positions (Å) and forces (eV/Å, ±0.009); atoms in the order of the SMILES, hydrogens last

C=C(CO/C=C/C(=O)O)OC(C)=O

Energy above the relaxed shape: 8.247 eV

23
positions, forces
C -2.779 -1.640 -0.401 0.919 -2.283 -2.803
C -1.778 -0.799 -0.275 -3.233 4.719 3.501
C -0.359 -0.896 -0.161 1.493 2.002 -0.379
O 0.300 0.114 -1.031 -5.146 0.253 1.600
C 1.538 0.219 -0.947 2.764 3.970 -5.613
C 2.419 -0.675 -0.588 -7.165 -5.294 4.544
C 3.661 -0.469 -0.708 17.125 4.010 -3.632
O 4.330 0.465 -1.378 -3.901 -3.251 2.527
O 4.674 -1.402 -0.116 -16.338 -1.421 4.738
O -2.312 0.523 0.194 -0.086 -2.670 -4.748
C -1.828 1.073 1.265 -15.770 16.136 -21.077
C -2.386 2.555 1.250 3.714 1.335 2.842
O -1.348 0.650 2.040 16.120 -13.758 24.328
H -2.303 -2.596 -0.834 -1.871 0.867 0.710
H -3.843 -1.281 -0.530 1.527 -0.865 0.610
H 0.128 -0.896 0.808 -0.464 0.195 0.170
H -0.154 -1.708 -0.692 1.329 -4.223 -1.545
H 1.909 1.082 -1.780 -0.641 -1.994 2.902
H 2.088 -1.607 0.008 0.650 1.562 -1.081
H 5.433 -1.315 -0.388 12.017 2.525 -5.133
H -1.948 3.227 0.448 -0.334 -0.933 1.083
H -2.090 2.950 2.396 -0.614 -0.634 -3.216
H -3.416 2.625 1.208 -2.096 -0.246 -0.327

S/C=C\c1ccc(Cl)cc1

Energy above the relaxed shape: 0.634 eV

17
positions, forces
S -1.887 -1.713 1.957 0.156 0.273 -0.267
C -2.400 -0.245 1.147 0.378 2.192 -1.622
C -1.724 0.614 0.267 3.904 -8.969 4.017
C -0.286 0.309 -0.136 -1.348 1.256 -0.164
C 0.341 -0.940 -0.191 -0.373 0.024 0.125
C 1.655 -1.063 -0.624 0.023 0.042 0.020
C 2.355 0.071 -1.012 -0.017 0.020 -0.003
Cl 3.992 -0.077 -1.554 0.005 -0.008 0.003
C 1.754 1.323 -0.983 0.067 0.063 -0.012
C 0.441 1.430 -0.554 0.254 -0.119 -0.041
H -2.956 -1.797 2.753 -0.023 0.046 -0.026
H -3.409 0.066 1.374 -0.131 -0.155 0.177
H -2.148 1.403 -0.058 -2.893 5.327 -2.183
H -0.199 -1.837 0.073 -0.001 -0.018 -0.019
H 2.131 -2.031 -0.672 -0.016 0.013 0.009
H 2.310 2.194 -1.298 0.007 -0.009 -0.001
H -0.032 2.403 -0.536 0.007 0.022 -0.012

NC[C@@H](CC1CCC1)c1ccccc1

Energy above the relaxed shape: 5.454 eV

33
positions, forces
N 1.337 1.378 3.117 -8.671 -3.476 -5.211
C 1.746 1.112 1.744 3.117 -3.725 2.835
C 0.633 0.835 0.859 0.994 7.586 -4.278
C 1.223 0.842 -0.577 -0.825 -0.602 -2.876
C 0.173 0.930 -1.818 0.780 0.407 4.821
C 0.745 0.924 -3.202 -5.991 2.092 -0.978
C -0.659 -0.046 -3.451 3.484 1.285 -7.355
C -0.700 -0.291 -2.095 -1.702 -3.572 5.685
C -0.260 -0.193 1.110 -3.962 -2.959 2.336
C -1.624 0.102 1.498 4.042 4.257 -1.346
C -2.360 -0.886 1.825 -1.722 -6.766 -0.190
C -1.994 -2.298 1.705 -3.101 2.461 1.966
C -0.727 -2.580 1.532 1.403 -2.540 -0.604
C 0.073 -1.542 1.218 5.019 2.033 -2.159
H 2.027 1.509 3.661 6.022 0.662 5.139
H 0.674 0.522 3.364 2.151 2.564 0.093
H 2.426 1.892 1.479 0.096 0.479 -0.820
H 2.430 0.035 1.697 -1.274 2.588 0.087
H 0.045 1.979 0.849 0.916 -3.105 0.189
H 1.903 1.610 -0.922 0.088 1.260 1.163
H 1.890 0.036 -0.821 -0.019 -1.379 0.467
H -0.344 1.831 -1.442 -0.524 -0.291 -1.144
H 0.905 1.819 -3.830 -0.262 -0.379 0.649
H 1.476 0.289 -3.269 4.428 -3.420 -0.397
H -1.396 0.583 -3.801 -1.722 1.623 -0.666
H -0.457 -0.737 -4.343 -0.491 0.085 1.801
H -1.789 -0.463 -1.576 2.584 0.655 -1.102
H -0.150 -1.285 -1.921 -0.466 1.472 0.444
H -2.017 1.138 1.542 0.572 -0.697 -0.124
H -3.350 -0.830 2.000 -3.205 0.944 0.907
H -2.737 -3.015 2.001 -0.187 -0.249 -0.176
H -0.333 -3.598 1.523 -0.140 0.343 0.032
H 1.135 -1.792 0.863 -1.430 0.366 0.813

Cc1ccc([C@@](N)(O)CF)cc1

Energy above the relaxed shape: 4.014 eV

24
positions, forces
C 1.823 -3.411 -0.017 -1.077 -2.238 -1.631
C 1.136 -2.125 0.117 1.612 0.636 -2.477
C -0.146 -2.059 -0.236 -5.480 1.687 2.137
C -0.948 -0.707 0.015 -4.825 -11.099 -2.959
C -0.221 0.255 0.137 7.537 11.467 2.268
C -0.794 1.808 0.197 -0.989 -3.996 1.251
N -2.090 1.562 0.923 -2.003 5.802 -9.542
O 0.048 2.722 0.868 0.206 -1.337 -0.415
C -1.046 2.218 -1.234 -0.831 1.188 2.792
F -1.648 3.461 -1.193 -0.248 1.027 -0.059
C 1.258 0.184 0.324 -3.124 7.087 0.273
C 1.907 -0.906 0.186 1.390 -3.896 0.907
H 2.813 -3.412 -0.508 -0.127 0.183 1.174
H 1.638 -3.925 0.921 1.186 -0.429 0.184
H 1.227 -4.044 -0.757 0.571 0.700 0.899
H -0.874 -2.934 -0.294 1.571 0.888 -0.237
H -2.067 -0.714 -0.108 1.482 0.084 0.189
H -2.683 2.508 0.754 1.585 -3.021 1.233
H -1.958 1.337 1.781 1.095 -1.331 7.083
H -0.416 3.536 0.751 -0.199 1.120 0.056
H -0.194 2.298 -1.789 2.480 0.186 -1.244
H -1.719 1.607 -1.692 -1.738 -1.997 -1.110
H 1.700 1.246 0.587 -0.520 -2.464 -0.807
H 2.969 -0.933 0.308 0.446 -0.249 0.036

C=CCC/C(O)=C/NC(C)=O

Energy above the relaxed shape: 9.268 eV

24
positions, forces
C 1.562 3.392 -0.923 2.352 -0.859 4.709
C 0.594 2.566 -0.648 0.703 -4.006 5.107
C -0.617 2.310 -1.347 1.597 -3.552 -4.431
C -0.503 0.690 -1.921 -8.853 1.725 6.370
C -0.745 -0.238 -0.618 0.763 0.737 -4.264
O -2.011 -0.056 -0.124 4.420 -1.909 3.298
C 0.285 -1.125 -0.432 -1.977 -2.201 2.463
N 0.427 -2.305 0.488 -12.759 20.788 5.601
C -0.043 -2.130 1.962 -3.759 10.115 -9.250
C 0.015 -3.314 2.562 1.676 0.758 7.797
O -0.872 -0.934 2.274 4.622 -6.385 -1.821
H 2.408 3.653 -0.201 -1.159 -0.833 -1.407
H 1.432 3.899 -1.743 -0.235 3.321 -4.278
H 0.734 1.712 0.255 -0.229 2.717 -1.858
H -0.541 2.774 -2.304 -0.467 1.084 -0.685
H -1.526 2.498 -0.898 -1.692 0.101 1.158
H 0.354 0.474 -2.289 5.390 -1.022 -3.083
H -1.497 0.425 -2.452 2.052 0.665 0.046
H -1.463 -0.387 0.806 -3.156 0.659 -0.203
H 1.075 -1.036 -1.070 1.959 0.288 -1.439
H 0.835 -2.989 0.461 10.415 -16.292 -2.045
H -0.932 -3.673 2.632 -2.371 -1.913 0.409
H 0.268 -2.758 3.627 -0.828 -2.045 -1.231
H 0.873 -3.852 2.423 1.537 -1.938 -0.960

O=C(O)C[C@@H]1C=C1CCl

Energy above the relaxed shape: 1.651 eV

16
positions, forces
O 0.826 1.447 1.342 1.644 -2.661 4.064
C 0.349 1.889 0.388 -1.305 -2.260 -5.566
O 0.234 3.155 0.220 -1.123 2.751 -1.512
C -0.167 1.065 -0.968 0.524 0.148 3.281
C 0.483 -0.411 -1.072 -6.216 3.104 0.785
C -0.567 -1.515 -1.341 2.056 1.540 3.900
C -0.131 -1.299 -0.085 -0.230 -2.937 -1.582
C -0.085 -1.800 1.317 0.835 -0.426 1.361
Cl -1.039 -3.420 1.533 0.642 1.704 -0.262
H 0.464 3.534 1.055 0.370 0.745 0.892
H -0.026 1.767 -1.738 0.709 0.558 -1.346
H -1.273 1.129 -0.801 0.751 -0.939 -0.189
H 1.348 -0.423 -1.565 3.714 -0.401 -1.213
H -1.230 -1.977 -1.999 -0.686 -0.539 -0.833
H 0.952 -2.071 1.761 -1.587 0.567 -1.326
H -0.471 -1.005 2.004 -0.100 -0.956 -0.453

CC(=O)O[C@@H]1CCC=C1[N+](=O)[O-]

Energy above the relaxed shape: 9.475 eV

21
positions, forces
C 2.156 -2.543 -0.577 -11.618 -11.383 12.409
C 0.687 -2.151 -0.112 -8.142 1.437 -0.241
O -0.491 -2.780 -0.071 7.364 2.288 -0.308
O 0.439 -0.632 0.141 7.723 -6.397 -2.567
C -0.770 -0.156 0.232 1.241 0.401 9.456
C -1.478 0.216 -0.874 -1.317 0.591 -6.330
C -0.962 1.730 -1.370 -11.104 -1.693 9.203
C -0.537 2.202 0.040 1.358 4.318 -1.351
C -0.207 1.220 0.868 -2.228 0.422 -0.509
N 0.476 1.435 2.182 -3.398 -7.033 -2.710
O 0.729 2.418 2.632 2.272 12.014 1.429
O 0.605 0.491 2.891 0.023 -5.733 0.634
H 2.277 -2.177 -1.311 3.797 8.881 -16.694
H 1.803 -3.632 -0.694 1.546 1.140 -0.181
H 2.607 -2.449 0.247 4.699 1.007 5.540
H -1.266 -0.748 1.128 0.024 1.122 -2.012
H -1.097 -0.381 -1.818 -1.687 0.253 1.973
H -2.535 0.075 -0.477 0.760 0.823 -1.925
H -0.428 1.803 -2.116 6.222 0.335 -6.870
H -2.065 2.080 -1.812 2.751 0.089 1.460
H -0.318 3.364 0.249 -0.286 -2.881 -0.405

S[C@H]1CC[C@H](c2ccc(Cl)cc2)CC1

Energy above the relaxed shape: 0.573 eV

29
positions, forces
S -2.752 2.357 2.992 -0.221 0.575 0.443
C -1.488 1.684 1.914 -0.208 1.606 -0.338
C -0.956 0.420 2.411 1.621 -2.635 -0.217
C 0.190 -0.112 1.467 -1.451 -1.324 0.739
C -0.363 -0.253 0.052 1.169 -0.321 -0.896
C 0.718 -0.766 -0.922 -1.907 -1.584 0.357
C 1.919 -0.118 -1.146 -0.392 1.730 1.431
C 2.860 -0.599 -1.985 1.607 -0.679 -1.121
C 2.634 -1.831 -2.630 1.612 1.808 -0.047
Cl 3.851 -2.431 -3.688 0.191 -0.199 -0.175
C 1.487 -2.486 -2.448 -2.806 -2.236 0.334
C 0.474 -1.985 -1.582 3.157 1.659 -0.643
C -0.890 1.080 -0.447 0.522 1.158 -0.099
C -1.951 1.605 0.490 -2.309 0.413 -1.172
H -3.610 1.348 2.893 -0.138 -0.250 -0.078
H -0.705 2.445 1.941 0.146 0.086 0.212
H -1.718 -0.382 2.433 0.037 0.469 0.054
H -0.543 0.496 3.410 -0.130 0.183 0.260
H 0.564 -1.116 1.822 -0.380 1.023 -0.230
H 1.007 0.568 1.493 0.776 0.611 -0.073
H -1.190 -1.000 0.044 0.448 0.490 0.071
H 2.119 0.813 -0.590 -0.087 -0.461 -0.422
H 3.813 -0.074 -2.151 -0.584 -0.295 0.112
H 1.319 -3.471 -2.938 0.181 0.895 0.324
H -0.384 -2.540 -1.439 -1.680 -0.905 0.321
H -1.265 0.990 -1.479 0.070 0.051 0.358
H -0.082 1.877 -0.459 -0.491 -1.064 -0.144
H -2.377 2.603 0.118 0.709 -1.291 0.667
H -2.825 0.899 0.468 0.535 0.487 -0.029